# Calculated conformers (isolated molecules, atoms numbered as in the SMILES, hydrogens last, ±0.4 kJ/mol)

## C#CCC(=O)c1cccc([N+](=O)[O-])c1

conformer,shape,relative energy (kJ/mol)
1,C2-C3-C4-O5 116°; C3-C4-C6-C7 180°; C9-C10-N11-O12 1°,0.00
2,C2-C3-C4-O5 -117°; C3-C4-C6-C7 5°; C9-C10-N11-O12 -178°,2.26
3,C2-C3-C4-O5 0°; C3-C4-C6-C7 -179°; C9-C10-N11-O12 -180°,4.17
4,C2-C3-C4-O5 0°; C3-C4-C6-C7 0°; C9-C10-N11-O12 0°,7.38

## C#Cc1cccc(C(=O)CBr)c1

conformer,shape,relative energy (kJ/mol)
1,C6-C7-C8-O9 0°; C7-C8-C10-Br11 -75°,0.00
2,C6-C7-C8-O9 -179°; C7-C8-C10-Br11 -76°,0.90
3,C6-C7-C8-O9 1°; C7-C8-C10-Br11 180°,5.80
4,C6-C7-C8-O9 178°; C7-C8-C10-Br11 180°,7.05

## C#Cc1cccc(C(=O)CC(C)C)c1

conformer,shape,relative energy (kJ/mol)
1,C6-C7-C8-O9 6°; C7-C8-C10-C11 170°; C8-C10-C11-C12 168°,0.00
2,C6-C7-C8-O9 -173°; C7-C8-C10-C11 170°; C8-C10-C11-C12 -69°,1.13
3,C6-C7-C8-O9 5°; C7-C8-C10-C11 74°; C8-C10-C11-C12 -175°,1.23
4,C6-C7-C8-O9 -174°; C7-C8-C10-C11 74°; C8-C10-C11-C12 -176°,2.60
5,C6-C7-C8-O9 -8°; C7-C8-C10-C11 110°; C8-C10-C11-C12 173°,3.91

## C#Cc1cccc(C(=O)CC(N)=O)c1

conformer,shape,relative energy (kJ/mol)
1,C6-C7-C8-O9 164°; C7-C8-C10-C11 88°; C8-C10-C11-N12 63°; C10-C11-N12-H21 -173°,0.00
2,C6-C7-C8-O9 -15°; C7-C8-C10-C11 91°; C8-C10-C11-N12 61°; C10-C11-N12-H21 -173°,0.67
3,C6-C7-C8-O9 -8°; C7-C8-C10-C11 -168°; C8-C10-C11-N12 -23°; C10-C11-N12-H21 176°; hydrogen bond N12-H···O9 1.94 Å,1.80
4,C6-C7-C8-O9 -172°; C7-C8-C10-C11 169°; C8-C10-C11-N12 23°; C10-C11-N12-H21 -16°; hydrogen bond N12-H···O9 1.94 Å,2.30

## C#Cc1cccc(C(=O)CC2CC2)c1

conformer,shape,relative energy (kJ/mol)
1,C6-C7-C8-O9 -2°; C7-C8-C10-C11 -176°; C8-C10-C11-C12 158°,0.00
2,C6-C7-C8-O9 6°; C7-C8-C10-C11 74°; C8-C10-C11-C12 144°,0.17
3,C6-C7-C8-O9 177°; C7-C8-C10-C11 -176°; C8-C10-C11-C12 158°,1.18
4,C6-C7-C8-O9 -175°; C7-C8-C10-C11 74°; C8-C10-C11-C12 75°,1.51

## C#Cc1cccc(C(=O)CC=C)c1

conformer,shape,relative energy (kJ/mol)
1,C6-C7-C8-O9 3°; C7-C8-C10-C11 177°; C8-C10-C11-C12 -128°,0.00
2,C6-C7-C8-O9 4°; C7-C8-C10-C11 -83°; C8-C10-C11-C12 125°,0.59
3,C6-C7-C8-O9 177°; C7-C8-C10-C11 -177°; C8-C10-C11-C12 128°,1.18
4,C6-C7-C8-O9 7°; C7-C8-C10-C11 71°; C8-C10-C11-C12 110°,1.78
5,C6-C7-C8-O9 -177°; C7-C8-C10-C11 -84°; C8-C10-C11-C12 125°,2.00